## Conformers of FC(F)C(=S)CC(F)(F)F (calculated, isolated molecules, atoms numbered as in the SMILES, hydrogens last, ±0.1 kcal/mol)

{"conformer": "1", "shape": "F1-C2-C4-S5 113°; C2-C4-C6-C7 -109°; C4-C6-C7-F8 -66°", "energy_above_the_lowest_kcal_per_mol": 0.00}
{"conformer": "2", "shape": "F1-C2-C4-S5 99°; C2-C4-C6-C7 74°; C4-C6-C7-F8 170°", "energy_above_the_lowest_kcal_per_mol": 0.71}
{"conformer": "3", "shape": "F1-C2-C4-S5 -70°; C2-C4-C6-C7 -71°; C4-C6-C7-F8 -59°", "energy_above_the_lowest_kcal_per_mol": 2.97}